Vibrations, calculated (isolated molecules, harmonic)

C[C@@](CF)([C@@H]1CC[C@@H](S(C)(=O)=O)CN1)[C@H](CO)OC(F)(F)F, C12H21F4NO4S

Vibrational wavenumbers, cm⁻¹: 24, 31, 35, 45, 67, 89, 103, 113, 125, 164, 169, 181, 203, 205, 218, 228, 230, 240, 260, 268, 293, 317, 326, 344, 354, 382, 397, 407, 420, 447, 460, 478, 495, 504, 521, 547, 598, 617, 637, 684, 718, 732, 794, 825, 842, 865, 893, 902, 932, 936, 948, 960, 965, 974, 987, 1013, 1029, 1050, 1057, 1072, 1093, 1119, 1134, 1138, 1149, 1164, 1166, 1179, 1192, 1214, 1238, 1263, 1272, 1283, 1289, 1299, 1312, 1325, 1328, 1343, 1351, 1363, 1371, 1373, 1389, 1394, 1400, 1404, 1412, 1426, 1429, 1440, 1463, 1464, 1483, 1494, 1499, 1503, 1505, 1516, 1524, 1537, 2966, 3020, 3025, 3038, 3049, 3059, 3059, 3064, 3064, 3084, 3105, 3112, 3118, 3121, 3132, 3146, 3162, 3167, 3179, 3494, 3840
Zero-point energy: 218.7 kcal/mol
Entropy at 298.15 K (vibrations below 60 cm^-1 counted as 60): 655.5 J/(mol K)
Rotational constants (GHz): 0.472, 0.129, 0.120

C[C@@](CF)([C@@H]1CC[C@H](S(C)(=O)=O)CN1)[C@H](CO)OC(F)(F)F, C12H21F4NO4S

Vibrational wavenumbers, cm⁻¹: 31, 34, 37, 45, 71, 88, 133, 144, 152, 163, 167, 185, 191, 213, 224, 231, 249, 278, 300, 316, 317, 325, 332, 345, 387, 399, 412, 428, 437, 460, 483, 500, 502, 529, 556, 612, 630, 645, 675, 706, 738, 750, 787, 829, 842, 859, 867, 888, 901, 918, 956, 961, 972, 975, 982, 985, 1026, 1032, 1044, 1068, 1088, 1120, 1134, 1140, 1156, 1162, 1177, 1181, 1189, 1208, 1226, 1256, 1272, 1279, 1288, 1314, 1324, 1326, 1332, 1354, 1357, 1366, 1373, 1386, 1397, 1404, 1408, 1412, 1415, 1421, 1443, 1457, 1463, 1484, 1491, 1497, 1500, 1504, 1509, 1512, 1526, 1533, 3012, 3019, 3024, 3033, 3046, 3049, 3066, 3074, 3088, 3117, 3118, 3123, 3127, 3130, 3139, 3146, 3169, 3184, 3185, 3508, 3597
Zero-point energy: 219.6 kcal/mol
Entropy at 298.15 K (vibrations below 60 cm^-1 counted as 60): 639.7 J/(mol K)
Rotational constants (GHz): 0.673, 0.117, 0.114